# Computed tautomers (gas phase, 298.15 K, machine-learned potential, ±0.4 kcal/mol)

tautomer A	tautomer B	ΔH (A to B) (kcal/mol)	ΔG (A to B) (kcal/mol)
c1nc2c(o1)CCN2	C1=NC2=NCCC2O1	-3.5	-3.3